Calculated electron affinities of radicals (isolated molecules, 298.15 K, ±2 kJ/mol)

{"radical": "[CH2]C(=O)c1cscc1CC", "anion": "[CH2-]C(=O)c1cscc1CC", "electron_affinity_kj_per_mol": 206.6}